## Computed vibrations (gas phase, harmonic)

### C#C[C@H]1Cc2ncncc2[C@H](O[C@@]2(C)CCCS2)C[C@@H]1P(C)C, C18H25N2OPS

Harmonic vibrations (cm^-1): 22, 28, 42, 45, 56, 74, 82, 121, 136, 141, 155, 182, 187, 208, 224, 231, 249, 262, 271, 285, 290, 293, 300, 320, 340, 369, 376, 402, 431, 452, 460, 496, 512, 527, 560, 580, 592, 622, 630, 646, 654, 661, 690, 701, 719, 760, 772, 800, 834, 838, 862, 867, 877, 896, 910, 912, 934, 939, 949, 965, 970, 1004, 1011, 1014, 1034, 1048, 1058, 1078, 1087, 1095, 1098, 1123, 1151, 1154, 1179, 1183, 1198, 1214, 1218, 1233, 1254, 1267, 1273, 1291, 1301, 1308, 1313, 1324, 1328, 1340, 1349, 1351, 1367, 1369, 1381, 1406, 1412, 1434, 1465, 1471, 1476, 1477, 1477, 1485, 1490, 1491, 1493, 1497, 1506, 1507, 1609, 1625, 2167, 2992, 3010, 3019, 3022, 3025, 3035, 3036, 3038, 3051, 3066, 3071, 3104, 3105, 3108, 3110, 3117, 3127, 3129, 3134, 3135, 3137, 3162, 3189, 3209, 3459
Zero-point energy: 1051 kJ/mol
Entropy at 298.15 K (vibrations below 60 cm^-1 counted as 60): 669.0 J/(mol K)
Rotational constants (GHz): 0.305, 0.168, 0.125

### C#C[C@H]1Cc2ncncc2N[C@H]2[C@H](C(F)F)CCC[C@@]12[N+](=O)[O-], C15H16F2N4O2

Harmonic vibrations (cm^-1): 32, 55, 58, 66, 89, 98, 113, 126, 170, 176, 204, 218, 237, 263, 285, 292, 301, 322, 339, 363, 379, 400, 445, 453, 482, 500, 509, 551, 562, 579, 598, 627, 636, 644, 670, 671, 708, 729, 739, 752, 788, 817, 840, 883, 897, 904, 924, 940, 952, 980, 996, 1003, 1049, 1086, 1093, 1106, 1108, 1129, 1145, 1148, 1169, 1179, 1190, 1202, 1220, 1226, 1264, 1270, 1272, 1282, 1309, 1316, 1327, 1335, 1350, 1374, 1376, 1381, 1389, 1393, 1398, 1401, 1406, 1438, 1444, 1476, 1481, 1486, 1506, 1526, 1534, 1595, 1616, 1632, 2177, 3021, 3042, 3044, 3052, 3060, 3062, 3067, 3092, 3105, 3116, 3118, 3127, 3144, 3199, 3460, 3578
Zero-point energy: 804 kJ/mol
Entropy at 298.15 K (vibrations below 60 cm^-1 counted as 60): 595.5 J/(mol K)
Rotational constants (GHz): 0.361, 0.250, 0.185

### C#C[C@H]1Cc2ncncc2N[C@H]2[C@@H](C(F)F)CCC[C@@]12[N+](=O)[O-], C15H16F2N4O2

Harmonic vibrations (cm^-1): 40, 60, 67, 77, 84, 109, 115, 127, 166, 177, 202, 216, 227, 262, 290, 299, 306, 325, 349, 366, 393, 419, 428, 456, 490, 506, 521, 549, 563, 588, 614, 628, 648, 660, 668, 680, 729, 760, 769, 782, 800, 831, 864, 875, 893, 926, 929, 936, 943, 964, 990, 994, 1006, 1041, 1063, 1087, 1098, 1124, 1137, 1155, 1166, 1179, 1189, 1200, 1216, 1234, 1251, 1267, 1273, 1304, 1309, 1322, 1336, 1340, 1358, 1367, 1382, 1384, 1390, 1392, 1398, 1413, 1422, 1428, 1437, 1471, 1477, 1484, 1498, 1510, 1533, 1600, 1621, 1634, 2177, 3043, 3044, 3047, 3062, 3063, 3064, 3072, 3093, 3102, 3114, 3131, 3134, 3154, 3198, 3461, 3572
Zero-point energy: 806 kJ/mol
Entropy at 298.15 K (vibrations below 60 cm^-1 counted as 60): 591.3 J/(mol K)
Rotational constants (GHz): 0.324, 0.280, 0.182

### C#C[C@H]1Cc2ncsc2[C@H]2[C@@H]1CC[C@]2(O)C#C, C14H13NOS

Harmonic vibrations (cm^-1): 48, 71, 94, 99, 116, 130, 186, 209, 226, 251, 284, 309, 335, 359, 372, 408, 421, 457, 507, 525, 542, 568, 592, 622, 647, 649, 652, 661, 671, 694, 705, 762, 811, 817, 841, 856, 876, 946, 970, 973, 1021, 1031, 1052, 1056, 1081, 1097, 1123, 1138, 1188, 1193, 1244, 1245, 1252, 1282, 1296, 1300, 1309, 1333, 1343, 1358, 1361, 1385, 1390, 1411, 1457, 1486, 1487, 1506, 1586, 2167, 2171, 3033, 3037, 3048, 3064, 3068, 3073, 3106, 3119, 3133, 3226, 3459, 3462, 3792
Zero-point energy: 617 kJ/mol
Entropy at 298.15 K (vibrations below 60 cm^-1 counted as 60): 509.9 J/(mol K)
Rotational constants (GHz): 0.594, 0.453, 0.279

### C#C[C@H]1Cc2nnc(N(C)[C@H]3SCC[C@@H]3C#N)nc2C1, C14H15N5S

Harmonic vibrations (cm^-1): 25, 51, 51, 63, 82, 93, 116, 119, 135, 166, 196, 204, 230, 251, 289, 310, 334, 362, 392, 417, 436, 440, 485, 505, 524, 528, 536, 585, 611, 621, 654, 656, 659, 710, 744, 795, 802, 812, 856, 868, 894, 913, 946, 986, 1007, 1012, 1040, 1048, 1052, 1066, 1087, 1104, 1142, 1152, 1160, 1177, 1197, 1209, 1214, 1235, 1246, 1270, 1281, 1297, 1316, 1320, 1321, 1346, 1373, 1377, 1406, 1422, 1451, 1475, 1480, 1492, 1494, 1496, 1509, 1551, 1577, 1631, 2178, 2289, 3028, 3043, 3052, 3057, 3059, 3078, 3105, 3111, 3123, 3126, 3128, 3130, 3144, 3173, 3462
Zero-point energy: 722 kJ/mol
Entropy at 298.15 K (vibrations below 60 cm^-1 counted as 60): 583.0 J/(mol K)
Rotational constants (GHz): 0.751, 0.156, 0.149

### C#C[C@H]1Cc2nnc(N(C)[C@@H]3SCC[C@H]3C#N)nc2C1, C14H15N5S

Harmonic vibrations (cm^-1): 25, 50, 51, 64, 87, 88, 118, 122, 135, 162, 198, 203, 236, 248, 290, 308, 336, 362, 390, 418, 435, 441, 484, 504, 523, 529, 536, 586, 608, 626, 654, 656, 659, 709, 741, 791, 802, 815, 856, 868, 894, 913, 947, 985, 1007, 1012, 1039, 1048, 1052, 1066, 1087, 1104, 1143, 1152, 1160, 1177, 1196, 1209, 1214, 1235, 1246, 1270, 1280, 1296, 1315, 1320, 1321, 1346, 1373, 1377, 1406, 1422, 1450, 1475, 1480, 1491, 1495, 1496, 1508, 1550, 1577, 1631, 2178, 2288, 3027, 3044, 3053, 3058, 3059, 3078, 3105, 3111, 3123, 3126, 3128, 3129, 3144, 3174, 3462
Zero-point energy: 722 kJ/mol
Entropy at 298.15 K (vibrations below 60 cm^-1 counted as 60): 582.6 J/(mol K)
Rotational constants (GHz): 0.753, 0.157, 0.149